## Isomers, calculated (isolated molecules, 298.15 K)

### C14H20FN5O2S (±0.3 kcal/mol)

isomer	enthalpy above the lowest of these (kcal/mol)
C#CN1C[C@H](/C=C/F)[C@@H](OC)[C@](NN)(SC)[C@H]1Oc1ncc[nH]1	6.3
C#CN1C[C@H](/C=C/F)[C@@H](OC)[C@@](NN)(SC)[C@H]1Oc1ncc[nH]1	4.0
C#CN1C[C@H](/C=C/F)[C@@H](OC)[C@@](NN)(SC)[C@@H]1Oc1ncc[nH]1	0.0
C#CN1C[C@H](/C=C/F)[C@@H](OC)[C@](NN)(SC)[C@@H]1Oc1ncc[nH]1	4.7

### C18H25N5O (±0.3 kcal/mol)

isomer	enthalpy above the lowest of these (kcal/mol)
CN(c1cnc2ccccc2n1)[C@H]1NC[C@H]2CCCCCN[C@H]2O1	0.0
CN(c1cnc2ccccc2n1)[C@H]1NC[C@H]2CCCCCN[C@@H]2O1	2.5
CN(c1cnc2ccccc2n1)[C@H]1NC[C@@H]2CCCCCN[C@@H]2O1	2.8
CN(c1cnc2ccccc2n1)[C@H]1NC[C@@H]2CCCCCN[C@H]2O1	1.8

### C6H5FO (±0.18 kcal/mol)

isomer	enthalpy above the lowest of these (kcal/mol)
F/C=C\c1ccco1	0.0
F/C=C/c1ccco1	0.3

### C12H10O4 (±0.7 kcal/mol)

isomer	enthalpy above the lowest of these (kcal/mol)
O=C(O)c1cc(O)oc1Cc1ccccc1	0.0
O=C(O)[C@H](Oc1ccoc1)c1ccccc1	22.5
CC(=O)Oc1cc2ccc(C(C)=O)cc2o1	1.4
COC(=O)c1cc2ccc(C(C)=O)cc2o1	3.3
COC(=O)c1ccc2cc(C(C)=O)oc2c1	0.5
CC(=O)Oc1ccc2cc(C(C)=O)oc2c1	1.6

### C8H13NOS (±0.2 kcal/mol)

isomer	enthalpy above the lowest of these (kcal/mol)
C=C/C=C\N[C@H](C=C)[S@@](C)=O	2.1
C=C/C=C/N[C@H](C=C)[S@](C)=O	0.0
C=C/C=C/N[C@H](C=C)[S@@](C)=O	0.9
C=C/C=C\N[C@H](C=C)[S@](C)=O	1.6

### C7H10OS2 (±0.2 kcal/mol)

isomer	enthalpy above the lowest of these (kcal/mol)
C=C[C@H](S/C=C\S)C(C)=O	0.0
C=C[C@H](S/C=C/S)C(C)=O	1.3

### C15H14FNO2 (±0.3 kcal/mol)

isomer	enthalpy above the lowest of these (kcal/mol)
CC(=O)Nc1cc(/C=C/CO)cc2c(F)cccc12	0.0
CC(=O)Nc1cc(/C=C\CO)cc2c(F)cccc12	0.5

### C9H10N8 (±0.3 kcal/mol)

isomer	enthalpy above the lowest of these (kcal/mol)
C(=N\[C@H]1CCCc2ncnnc21)/c1nn[nH]n1	0.0
C(=N/[C@H]1CCCc2ncnnc21)/c1nn[nH]n1	2.3